# Isomers, computed (isolated molecules, 298.15 K)

## C11H20BNO5 (±1.2 kJ/mol)

isomer	enthalpy above the lowest of these (kJ/mol)
C=C[C@@]1(OC)CCCOC[C@@]1(NC(C)=O)B(O)O	0
C=C[C@@]1(OC)CCCOC[C@]1(NC(C)=O)B(O)O	22

## C7H8F2O (±1.9 kJ/mol)

isomer	enthalpy above the lowest of these (kJ/mol)
CC(=O)/C=C/C=C/C(F)F	0
C=C[C@@H](C=O)/C=C/C(F)F	59
FC(F)/C=C/C=C/[C@@H]1CO1	124

## C13H9NO2 (±3 kJ/mol)

isomer	enthalpy above the lowest of these (kJ/mol)
COC(=O)c1ccc2cccc(C#N)c2c1	0
CC(=O)Oc1ccc2cccc(C#N)c2c1	1
CC(=O)Oc1cccc2ccc(C#N)cc12	5
COC(=O)c1cccc2ccc(C#N)cc12	13
CC(=O)c1ccc(-c2ccc(C#N)cc2)o1	89
C#Cc1ccc2ccc(C(=O)OC)cc2n1	163
C#Cc1ccc2ccc(OC(C)=O)cc2n1	163
c1ccc(Oc2cccc3oncc23)cc1	191
C#CCC(=O)/C=C(\O)c1ccc(C#N)cc1	228
N#Cc1ccc([C@@H]2O[C@H]2c2ccco2)cc1	228
C#CCC(=O)C(=O)Cc1ccc(C#N)cc1	261
C#C[C@@H](O)/C=C/C(=O)c1ccc(C#N)cc1	313

## C3H3FS (±1 kJ/mol)

isomer	enthalpy above the lowest of these (kJ/mol)
FCC#CS	0
FC=C=CS	3

## C13H16NO3P (±1.2 kJ/mol)

isomer	enthalpy above the lowest of these (kJ/mol)
CP(C)[C@@H]1CC[C@H](c2ccc([N+](=O)[O-])cc2)C1=O	0
CP(C)[C@@H]1CC[C@@H](c2ccc([N+](=O)[O-])cc2)C1=O	4

## C8H14N2O2 (±0.9 kJ/mol)

isomer	enthalpy above the lowest of these (kJ/mol)
NC[C@@H]1CCC(=O)[C@@H](C(N)=O)C1	0
NC[C@@H]1CCC(=O)[C@H](C(N)=O)C1	1